Computed bonds broken and formed (gas phase, 298.15 K, bond dissociation enthalpies in kJ/mol, ±2 kJ/mol)

COC(=O)CC(C)NC(C)=O + OO → COC(=O)CC(C)NO + CC(=O)O: ΔH -107.2 kJ/mol
  broken: N-C in COC(=O)CC(C)NC(C)=O 409.2, O-O in OO 209.5
  formed: N-O in COC(=O)CC(C)NO 268.4, C-O in CC(=O)O 457.5

COC(=O)c1cncc(N(C)c2nnno2)c1C(C)(C)C + CCl → C + COC(=O)c1cnc(Cl)c(N(C)c2nnno2)c1C(C)(C)C: ΔH -25.3 kJ/mol
  broken: H-C in COC(=O)c1cncc(N(C)c2nnno2)c1C(C)(C)C 452.2, C-Cl in CCl 349.7
  formed: H-C in C 438.0, C-Cl in COC(=O)c1cnc(Cl)c(N(C)c2nnno2)c1C(C)(C)C 389.2

O=Cc1cc(Cl)nc(CO)n1 + N → Nc1nc(Cl)cc(C=O)n1 + CO: ΔH -6.1 kJ/mol
  broken: C-C in O=Cc1cc(Cl)nc(CO)n1 421.9, N-H in N 448.6
  formed: C-N in Nc1nc(Cl)cc(C=O)n1 475.0, C-H in CO 401.6